## Computed enthalpies of homolysis of C=CCSC=CC#CC (gas phase, 298.15 K, from a machine-learned potential, ±0.5 kcal/mol)

| bond | radicals formed | enthalpy of homolysis (kcal/mol) |
| --- | --- | --- |
| C-C | [CH]=C (vinyl radical) + [CH2]SC=CC#CC | 94.0 |
| C-S | [CH2]C=C (allyl radical) + CC#CC=C[S] | 51.6 |
| C-S | C=CC[S] + [CH]=CC#CC | 90.1 |
| C-C | [CH]=CSCC=C + [C]#CC | 139.1 |
| C-C | [C]#CC=CSCC=C + [CH3] (methyl radical) | 118.7 |
| C-H | [CH]=CCSC=CC#CC + [H] (hydrogen atom) | 111.4 |
| C-H | C=[C]CSC=CC#CC + [H] (hydrogen atom) | 107.6 |
| C-H | C=C[CH]SC=CC#CC + [H] (hydrogen atom) | 82.3 |
| C-H | C=CCS[C]=CC#CC + [H] (hydrogen atom) | 105.7 |
| C-H | C=CCSC=[C]C#CC + [H] (hydrogen atom) | 101.5 |
| C-H | [CH2]C#CC=CSCC=C + [H] (hydrogen atom) | 87.5 |